Distorted molecules, calculated positions (Å) and forces (eV/Å, ±0.009). Atoms in the order of the SMILES, hydrogens last

**FC(=S)C[SiH3]**

Energy above the relaxed shape: 0.71 eV

10
positions, forces
F -1.13 1.76 0.18 -6.61 2.84 2.47
C 0.03 1.51 -0.08 3.86 -2.79 -2.59
S 1.28 2.41 0.22 1.51 1.14 0.57
C -0.04 0.21 -0.77 1.88 -2.43 -1.82
Si -0.08 -1.23 0.52 1.02 0.03 -0.31
H 0.87 0.03 -1.47 -1.46 0.33 1.22
H -0.97 0.10 -1.39 0.76 0.34 0.55
H -0.12 -2.57 -0.17 -0.07 0.53 0.13
H -1.25 -1.05 1.37 -0.26 0.00 0.19
H 1.18 -1.17 1.36 -0.64 0.02 -0.42

Bond to hydrogen, length, relaxed length, force on H away from its neighbour:
C4–H6 1.16 1.08 -1.93
C4–H7 1.12 1.09 -0.97
Si5–H8 1.51 1.48 -0.53
Si5–H9 1.46 1.48 0.32
Si5–H10 1.52 1.47 -0.76

**C#CC[C@H]1C(=O)N[C@H]1NC(C)=O**

Energy above the relaxed shape: 0.23 eV

22
positions, forces
C 1.90 2.12 -1.62 0.04 -0.03 0.00
C 0.77 2.07 -1.20 -0.85 0.47 0.20
C -0.62 2.02 -0.65 2.67 -5.04 0.09
C -0.57 1.51 0.81 -0.35 0.67 -0.29
C -1.95 1.07 1.34 0.10 0.01 0.07
O -3.01 1.61 1.49 -0.05 0.01 0.00
N -1.49 -0.20 1.55 0.01 0.03 -0.03
C -0.13 0.06 1.14 0.00 0.01 -0.24
N 0.31 -0.73 0.01 0.00 -0.01 0.00
C 0.37 -2.08 0.15 0.00 0.01 0.00
C 0.98 -2.84 -1.00 0.00 -0.01 -0.02
O -0.07 -2.64 1.14 0.01 0.00 0.00
H 2.89 2.19 -2.00 -0.01 -0.05 0.01
H -1.15 1.23 -1.24 0.12 0.84 0.33
H -1.10 2.90 -0.72 -1.65 3.10 -0.21
H -0.08 2.26 1.44 0.00 -0.03 0.08
H -1.90 -1.03 1.94 0.00 -0.02 0.02
H 0.58 -0.03 1.96 0.00 0.03 -0.01
H 0.83 -0.28 -0.72 -0.01 0.01 0.00
H 1.23 -2.20 -1.85 0.00 0.00 0.01
H 0.29 -3.61 -1.32 0.00 0.00 0.00
H 1.88 -3.33 -0.64 0.00 0.00 0.00

Bond to hydrogen, length, relaxed length, force on H away from its neighbour:
C1–H13 1.06 1.06 -0.02
C3–H14 1.12 1.09 -0.82
C3–H15 1.00 1.09 3.52
C4–H16 1.10 1.10 0.03
N7–H17 1.00 1.00 0.02
C8–H18 1.09 1.09 -0.01
N9–H19 1.00 1.00 0.00
C11–H20 1.09 1.09 -0.01
C11–H21 1.08 1.08 0.00
C11–H22 1.09 1.09 0.00

**COC(=O)[C@H](O)C(C)=O**

Energy above the relaxed shape: 3.62 eV

17
positions, forces
C 0.38 0.50 -2.77 -0.04 -0.01 -0.03
O 0.87 0.15 -1.47 -0.05 0.06 0.23
C 0.21 0.71 -0.47 0.33 0.46 -0.73
O -0.74 1.44 -0.59 -0.11 -0.04 0.09
C 0.74 0.29 0.90 0.63 3.17 -0.77
O 2.08 -0.09 0.88 -0.79 -0.27 0.24
C -0.29 -0.54 1.38 8.94 -12.86 0.78
C -1.56 -0.57 1.75 -5.30 2.14 0.92
O 0.38 -1.95 1.54 -2.94 6.26 -0.79
H 0.46 1.58 -2.92 0.01 0.01 0.01
H 1.02 -0.03 -3.47 0.00 0.00 0.01
H -0.65 0.19 -2.88 0.00 -0.01 0.00
H 0.60 1.15 1.55 0.55 0.80 -0.26
H 2.08 -1.06 1.00 -0.25 -0.18 0.09
H -2.04 0.01 0.96 -1.10 0.36 0.15
H -1.59 0.04 2.65 -0.63 0.29 0.23
H -2.10 -1.50 1.93 0.74 -0.19 -0.18

Bond to hydrogen, length, relaxed length, force on H away from its neighbour:
C1–H10 1.09 1.09 0.01
C1–H11 1.09 1.09 -0.01
C1–H12 1.08 1.08 0.00
C5–H13 1.09 1.09 0.41
O6–H14 0.98 0.98 0.19
C8–H15 1.09 1.09 0.57
C8–H16 1.09 1.09 0.37
C8–H17 1.09 1.09 -0.23

**N=CCc1ccc(Cl)cc1**

Energy above the relaxed shape: 2.86 eV

18
positions, forces
N -3.30 -0.13 -0.73 0.04 0.04 -0.02
C -2.13 -0.07 -1.23 -0.05 -0.06 0.06
C -1.18 1.02 -0.83 -0.15 -0.22 0.49
C 0.02 0.45 -0.11 2.19 2.78 -6.07
C 0.15 -0.15 1.00 -13.91 -0.51 5.72
C 0.94 -0.71 1.81 6.47 -2.45 2.52
C 2.20 -0.64 1.23 1.46 -0.50 0.43
Cl 3.56 -1.32 2.07 0.20 -0.03 -0.01
C 2.39 -0.04 0.00 0.15 0.03 -0.10
C 1.29 0.50 -0.67 0.65 0.64 -1.45
H -3.80 -0.94 -1.09 -0.01 -0.01 -0.01
H -1.75 -0.81 -1.93 0.01 -0.01 -0.01
H -1.72 1.72 -0.19 0.00 -0.02 0.05
H -0.85 1.55 -1.72 0.11 -0.05 0.06
H -1.13 -0.22 1.57 3.17 0.19 -1.42
H 0.81 -1.18 2.77 -0.48 0.18 -0.18
H 3.38 0.01 -0.44 -0.05 0.00 0.03
H 1.44 0.98 -1.63 0.20 0.01 -0.10

Bond to hydrogen, length, relaxed length, force on H away from its neighbour:
N1–H11 1.02 1.02 0.02
C2–H12 1.09 1.09 0.02
C3–H13 1.09 1.09 0.02
C3–H14 1.09 1.09 -0.04
C5–H15 1.40 1.08 -3.48
C6–H16 1.08 1.08 -0.18
C9–H17 1.08 1.08 -0.06
C10–H18 1.08 1.08 0.12

**COCOC(=O)OCc1ccc(OC)cc1**

Energy above the relaxed shape: 2.03 eV

30
positions, forces
C -1.62 -0.97 2.90 -0.12 1.42 0.94
O -2.45 0.10 3.47 0.44 -0.86 -0.61
C -1.81 1.30 3.63 -0.15 1.34 0.83
O -1.50 1.98 2.40 -1.57 -0.03 0.43
C -0.28 1.88 1.88 -0.86 -1.17 2.41
O 0.62 1.30 2.44 0.59 0.16 -0.60
O -0.31 2.50 0.75 2.17 0.04 -1.67
C 1.01 2.30 0.03 -5.08 -0.53 -4.41
C 0.98 0.94 -0.76 -0.87 4.59 0.56
C 0.36 0.95 -2.04 0.55 -3.86 0.07
C 0.31 -0.32 -2.73 3.62 1.29 5.58
C 1.06 -1.47 -2.13 -4.51 3.02 -3.34
O 0.96 -2.64 -2.77 1.85 -0.90 2.55
C 0.34 -2.81 -3.96 -1.21 5.60 -2.02
C 1.53 -1.35 -0.87 0.46 0.32 0.06
C 1.50 -0.14 -0.17 1.06 -2.19 -0.33
H -0.68 -1.08 3.48 -0.66 0.04 -0.38
H -1.40 -0.71 1.87 0.04 -0.29 -0.05
H -2.26 -1.84 2.99 0.11 -0.27 -0.17
H -2.48 1.98 4.22 0.32 -0.66 -1.00
H -0.91 1.22 4.20 0.70 -0.36 0.08
H 1.75 2.45 0.69 2.97 0.31 2.50
H 0.88 3.14 -0.70 0.72 -0.58 0.46
H -0.12 1.80 -2.48 -0.02 0.43 0.08
H -0.08 -0.29 -3.64 -1.60 -0.49 -3.68
H 0.87 -2.12 -4.78 -1.06 -1.52 1.33
H 0.49 -3.79 -4.17 -0.07 -2.98 -1.08
H -0.76 -2.45 -3.93 1.61 -0.97 -0.05
H 1.99 -2.21 -0.53 0.81 -1.34 1.20
H 2.01 -0.14 0.78 -0.24 0.44 0.29

Bond to hydrogen, length, relaxed length, force on H away from its neighbour:
C1–H17 1.11 1.09 -0.76
C1–H18 1.08 1.09 -0.01
C1–H19 1.08 1.08 0.14
C3–H20 1.12 1.08 -1.12
C3–H21 1.07 1.09 0.66
C8–H22 1.00 1.09 3.88
C8–H23 1.12 1.09 -0.82
C10–H24 1.07 1.08 0.32
C11–H25 0.99 1.08 4.00
C14–H26 1.20 1.10 -2.26
C14–H27 1.01 1.09 3.10
C14–H28 1.16 1.09 -1.83
C15–H29 1.03 1.07 1.87
C16–H30 1.08 1.08 0.14

**N[C@H](S)Cc1ccc(C(F)(F)F)cc1**

Energy above the relaxed shape: 0.29 eV

24
positions, forces
N -1.65 -1.62 1.98 -0.01 0.02 0.01
C -0.30 -2.12 1.91 0.00 -0.01 0.00
S 0.91 -1.27 3.01 0.00 -0.01 0.00
C 0.18 -2.17 0.45 -0.16 -0.05 -0.02
C 0.21 -0.82 -0.22 1.61 0.10 0.37
C -0.95 -0.29 -0.81 0.30 0.15 0.01
C -0.93 0.96 -1.40 -0.04 -0.02 0.00
C 0.24 1.70 -1.42 0.07 -0.24 0.12
C 0.26 3.08 -2.02 0.06 -0.03 0.02
F 1.44 3.37 -2.57 -0.01 0.01 0.00
F 0.02 4.02 -1.09 -0.01 0.00 -0.01
F -0.68 3.22 -2.97 0.01 -0.01 0.02
C 1.41 1.18 -0.86 0.84 -1.29 0.84
C 1.46 -0.10 -0.23 -5.84 2.71 -2.83
H -1.69 -0.66 1.67 0.00 -0.01 0.00
H -1.97 -1.63 2.94 0.00 0.00 0.00
H -0.28 -3.13 2.30 0.00 0.00 0.00
H 0.83 -0.07 2.42 0.00 0.00 0.00
H -0.51 -2.82 -0.08 0.00 -0.02 0.02
H 1.17 -2.61 0.43 0.00 -0.01 0.00
H -1.86 -0.88 -0.80 0.04 -0.02 0.02
H -1.83 1.36 -1.85 0.00 0.00 0.00
H 2.32 1.76 -0.90 -0.02 0.15 -0.08
H 2.29 -0.48 0.17 3.15 -1.41 1.50

Bond to hydrogen, length, relaxed length, force on H away from its neighbour:
N1–H15 1.01 1.01 -0.01
N1–H16 1.01 1.01 0.00
C2–H17 1.08 1.08 0.00
S3–H18 1.34 1.34 0.00
C4–H19 1.09 1.09 0.00
C4–H20 1.08 1.08 0.00
C6–H21 1.08 1.08 -0.02
C7–H22 1.08 1.08 0.00
C13–H23 1.08 1.08 0.07
C14–H24 1.00 1.09 3.76

**O=C(O)Cc1ccon1**

Energy above the relaxed shape: 0.21 eV

14
positions, forces
O 1.88 -0.89 -0.40 -0.12 1.44 -0.02
C 1.73 0.31 -0.45 0.99 -0.02 -0.49
O 2.76 1.20 -0.74 -0.68 -1.36 0.33
C 0.43 1.08 -0.29 0.70 -1.40 -0.33
C -0.62 0.25 0.30 -1.22 -1.82 -0.62
C -1.11 -1.07 -0.15 -0.37 0.64 0.69
C -2.17 -1.31 0.67 0.62 0.49 0.66
O -2.31 -0.28 1.57 0.51 -0.17 -0.83
N -1.33 0.70 1.30 -0.59 -0.43 0.29
H 3.55 0.64 -0.85 -0.37 0.27 0.03
H 0.62 1.90 0.35 0.17 1.18 0.53
H 0.13 1.42 -1.28 0.01 0.21 -0.11
H -0.71 -1.73 -0.92 -0.06 0.37 0.22
H -2.84 -2.16 0.85 0.40 0.59 -0.33

Bond to hydrogen, length, relaxed length, force on H away from its neighbour:
O3–H10 0.97 0.97 -0.46
C4–H11 1.06 1.08 1.27
C4–H12 1.09 1.10 0.16
C6–H13 1.09 1.08 -0.40
C7–H14 1.10 1.08 -0.76

**COC(=O)/C=C\N=[N+]=[N-]**

Energy above the relaxed shape: 8.45 eV

14
positions, forces
C 0.67 -3.09 -0.46 -3.91 10.50 -6.01
O 0.23 -1.85 0.44 0.34 1.37 2.58
C 0.03 -0.49 0.13 4.07 -16.59 -19.38
O -0.01 -0.25 -1.18 0.70 -0.32 3.43
C -0.26 0.32 0.91 -3.34 15.83 16.81
C -0.21 1.70 0.58 -3.17 -1.07 8.23
N -0.42 2.34 -0.49 -0.05 2.11 -6.24
N -0.61 3.64 -0.50 4.18 -26.93 9.51
N -0.73 4.55 -0.86 -3.75 25.97 -9.46
H -0.27 -2.90 -1.04 0.80 -2.10 -0.36
H 1.46 -2.61 -0.95 1.37 -0.71 -0.73
H 0.74 -3.62 0.30 0.93 -6.22 6.29
H -0.33 0.21 2.17 0.34 -0.17 -3.85
H -0.58 2.40 1.46 1.49 -1.68 -0.82

Bond to hydrogen, length, relaxed length, force on H away from its neighbour:
C1–H10 1.12 1.09 -0.84
C1–H11 1.05 1.09 1.05
C1–H12 0.93 1.08 8.76
C5–H13 1.27 1.08 -3.83
C6–H14 1.18 1.08 -2.07